Electron affinities of radicals (computed, gas phase, 298.15 K, ±0.6 kcal/mol)

radical: anion | electron affinity (kcal/mol)
[CH2]C(=O)CC(=O)c1cccc(OC(C)=O)c1: [CH2-]C(=O)CC(=O)c1cccc(OC(C)=O)c1 | 55.1
CC(=O)[CH]C(=O)c1cccc(OC(C)=O)c1: CC(=O)[CH-]C(=O)c1cccc(OC(C)=O)c1 | 70.6
[CH2]C(=O)Oc1cccc(C(=O)CC(C)=O)c1: [CH2-]C(=O)Oc1cccc(C(=O)CC(C)=O)c1 | 58.2
[CH2]C(=O)NCOC(=O)NC[N+](=O)[O-]: [CH2-]C(=O)NCOC(=O)NC[N+](=O)[O-] | 47.3
CC(=O)[N]COC(=O)NC[N+](=O)[O-]: CC(=O)[N-]COC(=O)NC[N+](=O)[O-] | 74.9
CC(=O)NCOC(=O)[N]C[N+](=O)[O-]: CC(=O)NCOC(=O)[N-]C[N+](=O)[O-] | 88.5